## Isomers, computed (isolated molecules, 298.15 K)

### C7H7FO (±1.7 kJ/mol)

{"isomer": "C/C(F)=C/c1ccco1", "enthalpy_above_the_lowest_of_these_kj_per_mol": 0}
{"isomer": "C#C[C@H](C=O)/C=C/CF", "enthalpy_above_the_lowest_of_these_kj_per_mol": 183}

### C9H13N11O2 (±1.3 kJ/mol)

{"isomer": "CNc1n[nH]nc1/N=C(\\C(C)=O)c1nnc(NN)n1C(N)=O", "enthalpy_above_the_lowest_of_these_kj_per_mol": 0}
{"isomer": "CNc1n[nH]nc1/N=C(/C(C)=O)c1nnc(NN)n1C(N)=O", "enthalpy_above_the_lowest_of_these_kj_per_mol": 2}

### C4H5BrN4 (±1.7 kJ/mol)

{"isomer": "C=Cn1nc(Br)nc1N", "enthalpy_above_the_lowest_of_these_kj_per_mol": 0}
{"isomer": "NNc1nccnc1Br", "enthalpy_above_the_lowest_of_these_kj_per_mol": 22}
{"isomer": "NCc1ncnnc1Br", "enthalpy_above_the_lowest_of_these_kj_per_mol": 55}
{"isomer": "NNc1cnncc1Br", "enthalpy_above_the_lowest_of_these_kj_per_mol": 121}

### C13H16OS (±1 kJ/mol)

{"isomer": "C[S@](=O)/C=C(\\Cc1ccccc1)C1CC1", "enthalpy_above_the_lowest_of_these_kj_per_mol": 0}
{"isomer": "C[S@](=O)/C=C(/Cc1ccccc1)C1CC1", "enthalpy_above_the_lowest_of_these_kj_per_mol": 3}

### C8H5ClFN (±2 kJ/mol)

{"isomer": "Fc1cc2cccc(Cl)c2[nH]1", "enthalpy_above_the_lowest_of_these_kj_per_mol": 0}
{"isomer": "Fc1ccc2c(Cl)c[nH]c2c1", "enthalpy_above_the_lowest_of_these_kj_per_mol": 1}
{"isomer": "Fc1cccc2cc(Cl)[nH]c12", "enthalpy_above_the_lowest_of_these_kj_per_mol": 4}
{"isomer": "Fc1c[nH]c2cc(Cl)ccc12", "enthalpy_above_the_lowest_of_these_kj_per_mol": 17}
{"isomer": "N#Cc1ccc([C@H](F)Cl)cc1", "enthalpy_above_the_lowest_of_these_kj_per_mol": 29}

### C9H17O2P (±0.9 kJ/mol)

{"isomer": "CC(C)[C@H](O)/C=C/C(=O)P(C)C", "enthalpy_above_the_lowest_of_these_kj_per_mol": 0}
{"isomer": "CC(C)[C@H](O)/C=C\\C(=O)P(C)C", "enthalpy_above_the_lowest_of_these_kj_per_mol": 4}